## Bond dissociation enthalpies (calculated, isolated molecules, 298.15 K, some bonds left out, ±0.02 eV)

### FC=NCCc1ccccc1

| bond | radicals formed | bond dissociation enthalpy (eV) |
| --- | --- | --- |
| C-F | [F] + [CH]=NCCc1ccccc1 | 5.159 |
| C-H | FC=NCCc1cc[c]cc1 + [H] | 4.896 |
| C-H | FC=NCCc1c[c]ccc1 + [H] | 4.881 |
| C-H | FC=NCCc1[c]cccc1 + [H] | 4.878 |
| C-C | [CH2]CN=CF + [c]1ccccc1 | 4.506 |
| C-H | F[C]=NCCc1ccccc1 + [H] | 4.504 |
| C-H | FC=NC[CH]c1ccccc1 + [H] | 3.902 |
| C-H | FC=N[CH]Cc1ccccc1 + [H] | 3.834 |
| C-N | [N]=CF + [CH2]Cc1ccccc1 | 3.715 |
| C-C | [CH2]N=CF + [CH2]c1ccccc1 | 2.949 |

### CN(C)C=CCC(=O)O

| bond | radicals formed | bond dissociation enthalpy (eV) |
| --- | --- | --- |
| C-H | CN(C)C=[C]CC(=O)O + [H] | 4.831 |
| C-O | CN(C)C=CC[C]=O + [OH] | 4.716 |
| C-H | CN(C)[C]=CCC(=O)O + [H] | 4.626 |
| C-C | [CH]=CN(C)C + [CH2]C(=O)O | 4.233 |
| C-N | C[N]C + [CH]=CCC(=O)O | 4.155 |
| C-H | [CH2]N(C)C=CCC(=O)O + [H] | 3.946 |
| C-C | [CH2]C=CN(C)C + O=[C]O | 3.309 |
| C-H | CN(C)C=C[CH]C(=O)O + [H] | 3.300 |
| C-N | [CH3] + C[N]C=CCC(=O)O | 2.841 |